## Enthalpies of isomers, calculated (isolated molecules, 298.15 K)

### C14H13FO (±0.7 kcal/mol)

isomer	relative enthalpy (kcal/mol)
COc1ccc([C@@H](F)c2ccccc2)cc1	0.0
C=C/C=C(\C(=O)C(=C)C)c1ccc(F)cc1	24.8

### C11H10N2 (±0.2 kcal/mol)

isomer	relative enthalpy (kcal/mol)
C#C/C=C\C=N\c1ccc(N)cc1	0.0
C#C/C=C/C=N/c1ccc(N)cc1	2.2
C#C/C=C/C=N\c1ccc(N)cc1	3.2
C#C/C=C\C=N/c1ccc(N)cc1	3.5

### C9H16O3Si (±0.2 kcal/mol)

isomer	relative enthalpy (kcal/mol)
C=CO[C@@H](/C=C/C(=O)O)[Si](C)(C)C	0.0
C=CO[C@@H](/C=C\C(=O)O)[Si](C)(C)C	0.2

### C6H7NO2 (±0.19 kcal/mol)

isomer	relative enthalpy (kcal/mol)
N#CCC/C=C/C(=O)O	0.0
N#CCC/C=C\C(=O)O	0.3

### C11H15N (±0.2 kcal/mol)

isomer	relative enthalpy (kcal/mol)
C/C(=C\C(C)C)c1ccncc1	0.0
C/C(=C/C(C)C)c1ccncc1	0.3

### C9H11N7O4S2 (±0.3 kcal/mol)

isomer	relative enthalpy (kcal/mol)
O=C(Oc1csnn1)[C@@H]1CC[C@H](S(=O)(=O)Nc2nn[nH]n2)C1	0.0
O=C(Oc1csnn1)[C@@H]1CC[C@@H](S(=O)(=O)Nc2nn[nH]n2)C1	3.9

### C13H17F3N2OS (±0.9 kcal/mol)

isomer	relative enthalpy (kcal/mol)
FC(F)(F)O[C@@H]1NCC[C@H]1C[C@@H]1CCCc2sncc21	0.0
C=C[C@@H]1SCC[C@@]2(OC(F)(F)F)N[C@@H](C#N)CCC[C@@H]12	23.3
NC(=O)[C@@]12CCN[C@H]1CC[C@H](SCC#CC(F)(F)F)C2	34.1
C[C@@H]1CC[C@@H]1/C=C(\OC(F)(F)F)c1[nH]ccc1[C@H](N)S	34.8

### C12H21OP (±0.6 kcal/mol)

isomer	relative enthalpy (kcal/mol)
C=C[C@@H]1CC[C@@H]2[C@H](CC[C@H]2P(C)C)O1	0.0
C=C[C@@H](CC(C)=O)C[C@@H](C=C)P(C)C	10.2
C=C[C@@H](OC/C=C/P(C)C)C1CCC1	39.4
C=C[C@@H](OC/C=C/C1CCC1)P(C)C	41.0